Computed isomers of C9H15N5O2S (gas phase, 298.15 K, ±0.012 eV)

isomer: ΔH relative to the lowest isomer listed (eV)
O=C(O)[C@H]1CCCC[C@H]1NCSc1nnn[nH]1: 0.204
O=C(O)[C@H]1CCCC[C@@H]1NCSc1nnn[nH]1: 0.000